**Calculated electron affinities of radicals (isolated molecules, 298.15 K, machine-learned potential, ±0.7 kcal/mol)**

radical: anion | electron affinity (kcal/mol)
COC(=O)C1=N[N]C(OCC(C#N)CCO)=N1: COC(=O)c1n[n-]c(OCC(C#N)CCO)n1 | 94.2
COC(=O)c1n[nH]c(OCC(C#N)CC[O])n1: COC(=O)c1n[nH]c(OCC(C#N)CC[O-])n1 | 63.3
COC(=O)c1nc(C(C)C2(C(C)C)CCCCC2F)cnc1[NH]: COC(=O)c1nc(C(C)C2(C(C)C)CCCCC2F)cnc1[NH-] | 60.6
COC(=O)c1nc([N]C(C)=O)c(Cl)c(O)c1C(F)(F)F: COC(=O)c1nc([N-]C(C)=O)c(Cl)c(O)c1C(F)(F)F | 83.1
[CH2]C(=O)Nc1nc(C(=O)OC)c(C(F)(F)F)c(O)c1Cl: [CH2-]C(=O)Nc1nc(C(=O)OC)c(C(F)(F)F)c(O)c1Cl | 56.7
COC(=O)c1nc(NC(C)=O)c(Cl)c([O])c1C(F)(F)F: COC(=O)c1nc(NC(C)=O)c(Cl)c([O-])c1C(F)(F)F | 96.5
COC(=O)c1nc([N]N(C)CO)cnc1OC: COC(=O)c1nc([N-]N(C)CO)cnc1OC | 48.5
COC(=O)c1nc(NN(C)C[O])cnc1OC: COC(=O)c1nc(NN(C)C[O-])cnc1OC | 65.0
COC(=O)c1nc([Si](C)(C)C)c(C(=O)[N]c2cncnn2)[nH]1: COC(=O)c1nc([Si](C)(C)C)c(C(=O)[N-]c2cncnn2)[nH]1 | 96.0
COC(=O)C1=NC([Si](C)(C)C)=C(C(=O)Nc2cncnn2)[N]1: COC(=O)c1nc([Si](C)(C)C)c(C(=O)Nc2cncnn2)[n-]1 | 95.5
COC(=O)C1=N[N]C=N1: COC(=O)c1nc[n-]n1 | 90.6